Effects of one substituent, computed (isolated molecules, 298.15 K, from a machine-learned potential, ±0.5 kcal/mol)

Addition of methanol to the carbonyl group with CO:

substituent	molecule	product	reaction enthalpy (kcal/mol)
methyl	CCC(=O)CCOC	CCC(O)(CCOC)OC	-7.4
hydroxy	COCCC(=O)CO	COCCC(O)(CO)OC	-10.7
4-(trifluoromethyl)phenyl	COCCC(=O)Cc1ccc(C(F)(F)F)cc1	COCCC(O)(Cc1ccc(C(F)(F)F)cc1)OC	-10.0
4-methylphenyl	COCCC(=O)Cc1ccc(C)cc1	COCCC(O)(Cc1ccc(C)cc1)OC	-11.3
hydroxymethyl	COCCC(=O)CCO	COCCC(O)(CCO)OC	-7.4
oxiranyl	COCCC(=O)CC1CO1	COCCC(O)(CC1CO1)OC	-12.4
propynyl	CC#CCC(=O)CCOC	CC#CCC(O)(CCOC)OC	-9.0
H	COCCC(C)=O	COCCC(C)(O)OC	-8.8

Bond dissociation enthalpy:

substituent	molecule	product	bond dissociation enthalpy (kcal/mol)
trifluoromethyl	FCOc1cccc(C(F)(F)F)c1	[O]CF + FC(F)(F)c1c[c]ccc1	98.7
carbamoyl	NC(=O)c1cccc(OCF)c1	NC(=O)c1c[c]ccc1 + [O]CF	98.8
vinyl	C=Cc1cccc(OCF)c1	C=Cc1c[c]ccc1 + [O]CF	98.6
chloro	FCOc1cccc(Cl)c1	[O]CF + Clc1c[c]ccc1	98.3
methoxy	COc1cccc(OCF)c1	COc1c[c]ccc1 + [O]CF	98.5
cyano	N#Cc1cccc(OCF)c1	N#Cc1c[c]ccc1 + [O]CF	98.5
methylsulfonyl	CS(=O)(=O)c1cccc(OCF)c1	CS(=O)(=O)c1c[c]ccc1 + [O]CF	99.0
phenyl	FCOc1cccc(-c2ccccc2)c1	[O]CF + [c]1cccc(-c2ccccc2)c1	98.6
nitro	O=[N+]([O-])c1cccc(OCF)c1	O=[N+]([O-])c1c[c]ccc1 + [O]CF	98.6
mercapto	FCOc1cccc(S)c1	[O]CF + Sc1c[c]ccc1	98.3
methyl	Cc1cccc(OCF)c1	Cc1c[c]ccc1 + [O]CF	98.4
H	FCOc1ccccc1	[O]CF + [c]1ccccc1	98.4

Proton affinity:

substituent	molecule	product	proton affinity (kcal/mol)
methoxycarbonyl	C=CCC(OC)(OC)C(=O)OC	C=CCC(OC)([OH+]C)C(=O)OC	205.4
cyano	C=CCC(C#N)(OC)OC	C=CCC(C#N)(OC)[OH+]C	190.1
mercapto	C=CCC(S)(OC)OC	C=CCC(S)(OC)[OH+]C	196.6
H	C=CCC(OC)OC	C=CCC(OC)[OH+]C	200.4
4-cyanophenyl	C=CCC(OC)(OC)c1ccc(C#N)cc1	C=CCC(OC)([OH+]C)c1ccc(C#N)cc1	197.1
trifluoromethoxy	C=CCC(OC)(OC)OC(F)(F)F	C=CCC(OC)(OC(F)(F)F)[OH+]C	191.6
vinyl	C=CCC(C=C)(OC)OC	C=CCC(C=C)(OC)[OH+]C	202.2